Reaction enthalpies from bond strengths, calculated (isolated molecules, 298.15 K, bond dissociation enthalpies in kcal/mol, ±0.6 kcal/mol):

C=CC1CC1CN + N (ammonia) -> NCN + C=CC1CC1 (vinylcyclopropane)
Broken: C-C in C=CC1CC1CN 90.8, N-H in N (ammonia) 107.2
Formed: C-N in NCN 81.9, C-H in C=CC1CC1 (vinylcyclopropane) 107.3
ΔH = 198.0 - 189.2 = 8.8 kcal/mol

CC(=O)OCN(C)C(=O)CCC(=O)O + BrBr (bromine) -> CC(=O)OBr + CN(CBr)C(=O)CCC(=O)O
Broken: O-C in CC(=O)OCN(C)C(=O)CCC(=O)O 83.0, Br-Br in BrBr (bromine) 46.0
Formed: O-Br in CC(=O)OBr 42.5, C-Br in CN(CBr)C(=O)CCC(=O)O 64.9
ΔH = 129.0 - 107.4 = 21.6 kcal/mol

CC(=O)Oc1cnc(C(C)C)nc1 + ClCl (chlorine) -> CC(=O)Oc1cnc(C(C)Cl)nc1 + CCl (chloromethane)
Broken: C-C in CC(=O)Oc1cnc(C(C)C)nc1 77.8, Cl-Cl in ClCl (chlorine) 57.8
Formed: C-Cl in CC(=O)Oc1cnc(C(C)Cl)nc1 71.9, C-Cl in CCl (chloromethane) 83.6
ΔH = 135.6 - 155.5 = -19.9 kcal/mol